Vibrations (computed, gas phase, harmonic)

C#C[C@@H]1C[C@@H](N)C(=O)O1, C6H7NO2:

Frequencies (harmonic, cm-1): 80, 88, 179, 227, 254, 270, 373, 446, 477, 571, 605, 657, 682, 714, 773, 806, 854, 916, 983, 1010, 1035, 1060, 1155, 1174, 1209, 1254, 1312, 1321, 1351, 1381, 1428, 1497, 1671, 1855, 2179, 3051, 3067, 3115, 3154, 3462, 3496, 3577
Zero-point energy: 78.3 kcal/mol
Entropy at 298.15 K (vibrations below 60 cm^-1 counted as 60): 377.6 J/(mol K)
Rotational constants (GHz): 2.851, 1.289, 1.075

C#C[C@@H]1C[C@@H](O)OC1=O, C6H6O3:

Frequencies (harmonic, cm-1): 79, 119, 129, 211, 346, 383, 400, 471, 500, 550, 580, 661, 664, 707, 800, 816, 925, 960, 1016, 1052, 1090, 1119, 1156, 1212, 1244, 1295, 1307, 1372, 1400, 1453, 1495, 1872, 2190, 3060, 3091, 3106, 3163, 3465, 3831
Zero-point energy: 70.5 kcal/mol
Entropy at 298.15 K (vibrations below 60 cm^-1 counted as 60): 372.4 J/(mol K)
Rotational constants (GHz): 2.974, 1.330, 1.014

C#C[C@@H]1C[C@H](O)OC1=O, C6H6O3:

Frequencies (harmonic, cm-1): 92, 124, 138, 222, 370, 403, 445, 454, 505, 527, 657, 672, 699, 716, 801, 831, 898, 930, 984, 1036, 1078, 1134, 1167, 1212, 1228, 1313, 1336, 1353, 1390, 1468, 1494, 1862, 2174, 3085, 3117, 3152, 3157, 3459, 3766
Zero-point energy: 70.7 kcal/mol
Entropy at 298.15 K (vibrations below 60 cm^-1 counted as 60): 367.4 J/(mol K)
Rotational constants (GHz): 1.990, 1.899, 1.287

C#C[C@@H]1C[C@@H](OC(C)=O)C(=O)O1, C8H8O4:

Frequencies (harmonic, cm-1): 44, 52, 61, 79, 96, 164, 189, 252, 267, 334, 428, 464, 488, 564, 587, 610, 659, 678, 686, 707, 770, 847, 860, 921, 997, 1019, 1040, 1057, 1074, 1089, 1147, 1184, 1208, 1279, 1283, 1318, 1340, 1381, 1399, 1418, 1480, 1487, 1499, 1807, 1875, 2181, 3069, 3074, 3083, 3116, 3144, 3166, 3185, 3460
Zero-point energy: 93.9 kcal/mol
Entropy at 298.15 K (vibrations below 60 cm^-1 counted as 60): 455.1 J/(mol K)
Rotational constants (GHz): 1.627, 0.625, 0.505

C#C[C@@H]1C[C@H](OC(C)=O)C(=O)O1, C8H8O4:

Frequencies (harmonic, cm-1): 44, 49, 68, 96, 110, 143, 178, 252, 266, 333, 421, 456, 494, 552, 595, 613, 634, 655, 674, 691, 725, 840, 903, 926, 1021, 1030, 1060, 1066, 1075, 1110, 1151, 1179, 1213, 1271, 1290, 1322, 1347, 1395, 1400, 1418, 1480, 1487, 1501, 1806, 1874, 2189, 3056, 3066, 3069, 3083, 3144, 3162, 3186, 3462
Zero-point energy: 93.8 kcal/mol
Entropy at 298.15 K (vibrations below 60 cm^-1 counted as 60): 454.2 J/(mol K)
Rotational constants (GHz): 1.758, 0.553, 0.461

C#C[C@@H]1C[C@H](OC(C)=O)OC1=O, C8H8O4:

Frequencies (harmonic, cm-1): 46, 51, 56, 86, 124, 135, 180, 232, 333, 371, 413, 448, 507, 530, 602, 649, 658, 661, 684, 719, 786, 833, 881, 923, 955, 1022, 1030, 1059, 1073, 1102, 1123, 1158, 1227, 1245, 1258, 1328, 1352, 1382, 1407, 1422, 1479, 1486, 1489, 1826, 1871, 2184, 3067, 3089, 3101, 3143, 3159, 3164, 3185, 3464
Zero-point energy: 94.0 kcal/mol
Entropy at 298.15 K (vibrations below 60 cm^-1 counted as 60): 452.4 J/(mol K)
Rotational constants (GHz): 1.460, 0.693, 0.588